## Calculated bonds broken and formed (gas phase, 298.15 K, bond dissociation enthalpies in kJ/mol, ±2 kJ/mol)

COC=CO + hydrogen fluoride (F) -> fluoromethane (CF) + OC=CO: ΔH 16.5 kJ/mol
  broken: C-O in COC=CO 209.4, F-H in hydrogen fluoride (F) 570.3
  formed: C-F in fluoromethane (CF) 461.5, O-H in OC=CO 301.7

O=C(O)C1CCN(F)C1 + chlorine (ClCl) -> hydrogen chloride (Cl) + O=C(O)C1(Cl)CCN(F)C1: ΔH -108.2 kJ/mol
  broken: H-C in O=C(O)C1CCN(F)C1 380.6, Cl-Cl in chlorine (ClCl) 242.0
  formed: H-Cl in hydrogen chloride (Cl) 431.1, C-Cl in O=C(O)C1(Cl)CCN(F)C1 299.7